# Heats of reaction, calculated (gas phase, 298.15 K, ±0.03 eV)

| reaction | type | ΔH (eV) | Gibbs energy of reaction (eV) |
| --- | --- | --- | --- |
| CC(=O)CCC(=O)C(=O)CC(Cl)CO + Cl → CC(=O)CCC(=O)C(=O)CCCO + ClCl | reverse of the chlorination of a saturated carbon | 1.322 | 1.303 |
| CC(=O)CCC(O)(C#N)C(=O)CCCO → CC(=O)CCC(=O)C(=O)CCCO + C#N | reverse of the addition of hydrogen cyanide to the carbonyl group | 0.597 | 0.118 |
| CN=C(C)CCC(=O)C(=O)CCCO + O → CC(=O)CCC(=O)C(=O)CCCO + CN | reverse of the imine formation with methylamine | 0.001 | -0.008 |
| COC(O)(CCC(C)=O)C(=O)CCCO → CC(=O)CCC(=O)C(=O)CCCO + CO | reverse of the addition of methanol to the carbonyl group | 0.489 | -0.051 |
| CC(=O)CCC(=NO)C(=O)CCCO + O → CC(=O)CCC(=O)C(=O)CCCO + NO | reverse of the oxime formation | 0.475 | 0.458 |
| CC(=O)CCC(=O)C(O)(C#N)CCCO → CC(=O)CCC(=O)C(=O)CCCO + C#N | reverse of the addition of hydrogen cyanide to the carbonyl group | 0.563 | 0.098 |
| CC(=O)CCC(=O)C(O)CCCO → CC(=O)CCC(=O)C(=O)CCCO + [H][H] | reverse of the hydrogenation of the C=O bond | 0.839 | 0.419 |
| CCC(=O)C(=O)CCC(C)=O + CCO → CC(=O)CCC(=O)C(=O)CCCO + C | reverse of the exchange of groups with methane | -0.151 | -0.006 |
| CC(=O)CCC(=O)C=O + CCCF → CC(=O)CCC(=O)C(=O)CCF + C | reverse of the exchange of groups with methane | -0.428 | -0.312 |
| CC(=O)CCC(=O)C(CCF)=NO + O → CC(=O)CCC(=O)C(=O)CCF + NO | reverse of the oxime formation | 0.627 | 0.552 |
| CN=C(C)CCC(=O)C(=O)CCF + O → CC(=O)CCC(=O)C(=O)CCF + CN | reverse of the imine formation with methylamine | 0.058 | 0.002 |
| CC(=O)CCC(C)=O + O=CCCF → CC(=O)CCC(=O)C(=O)CCF + C | reverse of the exchange of groups with methane | -0.197 | -0.079 |
| CC(=O)CCC(=NO)C(=O)CCF + O → CC(=O)CCC(=O)C(=O)CCF + NO | reverse of the oxime formation | 0.562 | 0.486 |
| COC(O)(CCF)C(=O)CCC(C)=O → CC(=O)CCC(=O)C(=O)CCF + CO | reverse of the addition of methanol to the carbonyl group | 0.478 | -0.101 |
| O=C(CCl)CCC(=O)C(=O)CCF + Cl → CC(=O)CCC(=O)C(=O)CCF + ClCl | reverse of the chlorination of a saturated carbon | 1.065 | 1.042 |
| CC(O)(O)CCC(=O)C(=O)CCF → CC(=O)CCC(=O)C(=O)CCF + O | reverse of the hydration of the carbonyl group | 0.199 | -0.340 |